Conformers of NNCOc1nc(NN)nn1CCC[C@]12CCC[C@@H]1CCO2 (computed, isolated molecules, atoms numbered as in the SMILES, hydrogens last, ±0.1 kcal/mol)

conformer	shape	energy above the lowest (kcal/mol)
1	H23-N1-N2-C3 -100°; N1-N2-C3-O4 -75°; N2-C3-O4-C5 87°; C3-O4-C5-N6 3°; N6-C7-N8-N9 -163°; hydrogen bond N1-H···N6 2.15 Å	0.00
2	H23-N1-N2-C3 -32°; N1-N2-C3-O4 59°; N2-C3-O4-C5 -160°; C3-O4-C5-N6 -7°; N6-C7-N8-N9 -30°	1.76
3	H23-N1-N2-C3 -151°; N1-N2-C3-O4 -69°; N2-C3-O4-C5 134°; C3-O4-C5-N6 6°; N6-C7-N8-N9 163°	2.54
4	H23-N1-N2-C3 -46°; N1-N2-C3-O4 -114°; N2-C3-O4-C5 66°; C3-O4-C5-N6 7°; N6-C7-N8-N9 -164°; hydrogen bond N1-H···N6 2.29 Å	3.55
5	H23-N1-N2-C3 -149°; N1-N2-C3-O4 80°; N2-C3-O4-C5 79°; C3-O4-C5-N6 21°; N6-C7-N8-N9 -164°	6.28